# Molecules in contact, computed (isolated molecules, best geometry found, against the relaxed molecules far apart, ±0.1 kcal/mol)

pair	energy gained on contact (kcal/mol)	closest contact
methanethiol (CS) with sulfur dioxide (O=S=O)	4.9	H···O 2.68 Å
COC(=N)C[SiH3] with uracil (O=c1cc[nH]c(=O)[nH]1)	10.8	N···H 1.84 Å
C=NCO with methanol (CO)	9.9	H···O 1.95 Å

9
CS and O=S=O, energy gained on contact 4.9 kcal/mol
C 0.562 -0.439 0.973
S 1.486 0.487 -0.278
H 1.021 -0.326 1.950
H 0.605 -1.482 0.671
H -0.477 -0.122 1.001
H 1.242 1.708 0.209
O -1.260 -1.155 -1.734
S -1.240 0.270 -1.883
O -1.939 1.059 -0.910

15
C=NCO and CO, energy gained on contact 9.9 kcal/mol
C -0.115 -0.895 2.280
N -0.282 -0.624 1.054
C -0.217 -1.738 0.110
O 0.696 -1.466 -0.907
H -0.164 -0.098 3.013
H 0.080 -1.909 2.636
H 0.110 -2.658 0.600
H -1.230 -1.875 -0.280
H 0.400 -0.649 -1.337
C 0.278 2.262 -1.376
O -0.486 1.079 -1.208
H 0.326 2.467 -2.442
H -0.190 3.113 -0.879
H 1.294 2.143 -0.997
H -0.500 0.849 -0.266